Molecules heated until they break, 1.5 ps at each temperature, computed:

| SMILES | first breaks at (K) | bonds broken | pieces |
| --- | --- | --- | --- |
| CC(C)(C)[Si]1(C(C)(C)C)O[Si](C(C)(C)C)(C(C)(C)C)O[Si](C(C)(C)C)(C(C)(C)C)O1 | 3200 | 2 C–C | C22H48O3Si3 and 2 CH3 |
| c1c(C2CC2)sc(C2CC2)c1C1CC1 | 4000 | 2 C~S, 5 C–C and 2 C–H | C9H7S, 2 C2H4 and H |
| BNNP1(OC)=N[PH](C(=O)ONO)=N[PH](SSC23CC([SiH2]C=C)(C2)C3)=N1 | 3200 | C–C, C–H, C–P, C–S, N=P, N–O, P–H and P–S | CH9BN5OP3, C7H10Si, H2NO, CO2, S2 and H |
| BC1CC([SiH2]P[N+](=O)[O-])CC(C(F)(F)C2CC2)C1 | 2500 | N=O and P–Si | C10H18BF2OSi and PHNO |

* * *

SMILES	first breaks at (K)	bonds broken	pieces
BrOC12CC(NNC3COC(NNC45CC(OBr)(C4)C5)COC(NNC45CC(OBr)(C4)C5)CO3)(C1)C2	1800	Br–O and C–C	C21H33Br2N6O6 and Br
O=C(S)C1CC(C(=O)S)C1C(=O)S	4000	3 C–C and 3 C–S	C5H5O, 2 CO and 3 HS
FC(F)(F)[SiH](C(F)(F)F)C(F)(F)F	4000	2 C–F and 2 C–Si	CHF4Si, CF3 and CF2 (difluorocarbene)
COOC(=O)SSC(=O)C12C3C4(C(=O)SSC(=O)OOC)C1(C(=O)SSC(=O)OOC)C1(C(=O)SSC(=O)OOC)C2(C(=O)SSC(=O)OOC)C3(C(=O)SSC(=O)OOC)C41C(=O)SSC(=O)OOC	1800	3 C–S and 3 O–O	C23H13O19S14, 3 CH3O and 3 CO2
CO[SiH2]BNNC(=O)NO	3200	B–Si and Si–H	CH6BN3O2 and CH4OSi
C=CB/C=C/B[PH]1=NP(C=CC(=O)SSC=O)(C(F)(F)C(C)(C)C)=NP(CC(=O)O)(C(=O)[N+](=O)[O-])=N1	2500	B–P, C–N, C–P and C–S	C14H22B2F2N3O3P3, CHOS2, NO2 and CO (carbon monoxide)
FB[SiH2]N[SiH2]BF	3200	B–H, 2 B–Si, N–Si and 2 Si–H	BSiH5NF, BSiHF and H
CC=CS(=O)(=O)C=CC	3200	2 C–S	2 C3H5 and SO2
Sc1cc(C2CC2)c2ccc3cccc4ccc1c2c43	none up to 4000	none	C19H14S
PC12CC(C34CC5CC(C67CC(P)(C6)C7)(C3)CC(C36CC(P)(C3)C6)(C5)C4)(C1)C2	3200	C–C and C–P	C25H35P2 and H2P
FC(F)(/N=N/Br)[PH]1=N[PH](C(F)(F)/N=N/Br)=NP(C(F)(F)/N=N/Br)(C(F)(F)/N=N/Br)=N1	1800	3 Br–N and 3 C–N	C4H2BrF8N5P3, 3 N2 (nitrogen) and 3 Br
O=C(OC1CC(OC(=O)C2CC2)CC(OC(=O)C2CC2)C1)C1CC1	4000	C=O, 9 C–C, 3 C–H and 3 C–O	2 C3H5, C3H4, C2H3O, C2H4, CO2 (carbon dioxide) and 5 other small pieces

* * *

| SMILES | first breaks at (K) | bonds broken | pieces |
| --- | --- | --- | --- |
| c1cc2c(cc1CC1CC1)C1c3ccc(CC4CC4)cc3C2(CC2CC2)c2cc(CC3CC3)ccc21 | 4000 | 6 C–C and 8 C–H | C21H18, C10H10, C3H4, C2H4 (ethylene) and 2 H |
| ONN=NB1NB(N=NNO)N(N=NNO)B(N=NNO)N1 | 1800 | 2 B–N, 4 N–N, N–O and O–H | B3H5N6O2, 2 H2NO, 3 N2 and HN |
| C(#CC1CCCC(OOSC2CCCCC2)C1)C1CC1 | 1000 | O–O | C11H15O and C6H11OS |
| O=C(S)[PH]1=N[PH](C(=O)S)=NP(C(=O)S)(C(=O)S)=N1 | 1800 | C–P and S–H | C3H6N3O3P3S3 and COS |
| C1CC1[SiH]1O[SiH2]O[SiH](C2CC2)O1 | none up to 4000 | none | C6H14O3Si3 |
| c1c(C2CCCCC2)c(C2CCCCC2)c2c(C3CCCCC3)cc(C3CCCCC3)cc2c1C1CCCCC1 | 4000 | 3 C~C, 11 C–C and 8 C–H | C17H14, C6H10, C4H7, C4H6, C3H5 and 6 other small pieces |
| CC(C)(C#N)S(=O)(=O)SSC(=O)O | 2500 | 2 C–S and S–S | C4H6N, CHO2, SO2 (sulfur dioxide) and S2 |
| O=C(N=NC1CC12CC2Cl)OC1CCCCC1 | 2500 | 2 C–C | C8H12N2O2 and C4H5Cl |
| N[SiH2]c1ccc2c([SiH2]N)c([SiH2]N)cc([SiH2]N)c2c1 | none up to 4000 | none | C10H20N4Si4 |
| ONc1ccc(NO)c(NO)c1NO | 3200 | C~C and 3 N–O | C6H8N4O2 and 2 HO |
| F/N=N/CSc1sc(NNP)cc1Br | 2500 | C–S | C4H5BrN2PS2 and CH2FN2 |
| COC(=O)[PH]1=N[PH2]=N[PH](C(=O)OC)=N1 | 3200 | C–H, 2 C–O, 2 C–P and P–H | P3H3N3, CH4 (methane), CH2O, CO2 (carbon dioxide), CO and H |
| CC(C)(C=Cc1ccc2cc(C=CC(C)(C)NNC#N)ccc2c1)NNC#N | 2500 | N–N | C21H25N4 and CHN2 |
| FC(F)(NN[SiH3])C12CC(C(F)(F)NN[SiH3])(C1)C2 | 3200 | 2 C–C and N–N | C7H12F4N3Si and SiH4N |
| C1CCC(PC2COCCOC(PC3CCCCC3)CO2)CC1 | 3200 | 2 C–C, C–H, C–O and C–P | C12H22O3P, C4H7P, C2H4 (ethylene) and H |
| c1cc2ccc3c(C4CC4)c(C4CC4)cc4ccc(c1C1CC1)c2c43 | none up to 4000 | none | C25H22 |
| CC(C)(C)C(=O)[SiH]1O[Si](C(=O)C(C)(C)C)(C(=O)C(C)(C)C)O[Si](C(=O)C(C)(C)C)(C(=O)C(C)(C)C)O1 | 3200 | 2 C–C and 2 C–Si | C15H28O6Si3, 2 C4H9 and 2 CO |
| N#C[SiH2]C=CC1C(N=NSSC#C[SiH3])C(C(=O)OP)C1SSN=[N+]=[N-] | 1800 | C–N and N–S | C8H10N4O2PS2Si, C2H3S2Si and N2 (nitrogen) |
| NBNNSB1NB(SNNBN)N(SNNBN)B(SNNBN)N1SNNBN | 2500 | 2 N–S | B6H16N12S5 and 2 BH5N3 |
| c1ccc(C2CC(c3ccccc3)C2c2ccccc2)cc1 | 3200 | 2 C–C | C14H12 and C8H8 |